Computed vibrations of C#CC[C@@H](O)C(=C)C, C7H10O (isolated molecules, harmonic)

Harmonic vibrations (cm^-1): 50, 75, 124, 176, 218, 276, 338, 353, 390, 407, 527, 549, 566, 645, 663, 735, 830, 889, 924, 961, 988, 1032, 1056, 1077, 1107, 1231, 1254, 1298, 1330, 1375, 1409, 1431, 1465, 1474, 1488, 1505, 1708, 2172, 3020, 3039, 3058, 3105, 3110, 3136, 3144, 3233, 3461, 3797
Zero-point energy: 396.0 kJ/mol
Entropy at 298.15 K (vibrations below 60 cm^-1 counted as 60): 393.7 J/(mol K)
Rotational constants (GHz): 4.328, 1.130, 1.079